# Calculated effects of one substituent (isolated molecules, 298.15 K, ±0.02 eV)

## Bond dissociation enthalpy

substituent: molecule, product, bond dissociation enthalpy (eV)
tert-butyl: CC(C)(C)C(C)(C)CO, CC(C)(C)C(C)(C)[CH]O + [H], 4.112
methoxycarbonyl: COC(=O)C(C)(C)CO, COC(=O)C(C)(C)[CH]O + [H], 4.132
chloro: CC(C)(Cl)CO, CC(C)(Cl)[CH]O + [H], 4.139
hydroxymethyl: CC(C)(CO)CO, CC(C)([CH]O)CO + [H], 4.174
formyl: CC(C)(C=O)CO, CC(C)([CH]O)C=O + [H], 4.192

methyl: CN1CCN(F)CC1, CN1C[CH]N(F)CC1 + [H], 4.190
vinyl: C=CN1CCN(F)CC1, C=CN1C[CH]N(F)CC1 + [H], 4.218
tert-butyl: CC(C)(C)N1CCN(F)CC1, CC(C)(C)N1C[CH]N(F)CC1 + [H], 4.220
carboxy: O=C(O)N1CCN(F)CC1, O=C(O)N1C[CH]N(F)CC1 + [H], 4.224
isopropyl: CC(C)N1CCN(F)CC1, CC(C)N1C[CH]N(F)CC1 + [H], 4.230

## Proton affinity

substituent: molecule, product, proton affinity (eV)
cyano: N#CCC(O)Cc1ccccc1, N#CCC([OH2+])Cc1ccccc1, 8.220
chloro: OC(CCl)Cc1ccccc1, [OH2+]C(CCl)Cc1ccccc1, 8.461
bromo: OC(CBr)Cc1ccccc1, [OH2+]C(CBr)Cc1ccccc1, 8.485
vinyl: C=CCC(O)Cc1ccccc1, C=CCC([OH2+])Cc1ccccc1, 8.592
hydroxymethyl: OCCC(O)Cc1ccccc1, OCCC([OH2+])Cc1ccccc1, 9.216